**Geometry (computed, gas phase, Å, at the energy minimum)**

C=CCC(C)(C)c1ccccc1, C12H16

28
C12H16
C -1.960 0.628 -0.373
C 0.517 3.093 -1.506
H -1.723 -1.193 -2.341
H -0.090 3.252 -2.388
C 1.218 -1.372 0.425
H -1.819 -2.067 -0.806
C 0.739 1.868 -1.033
H -2.652 0.067 0.255
H 0.079 -0.293 3.937
H -1.216 0.382 1.977
C -0.331 -0.219 1.834
H 1.024 -0.022 -1.957
C 0.059 -0.598 0.550
H 1.553 -1.684 -0.555
H -0.321 -2.078 -1.737
H 0.939 3.967 -1.029
C -0.720 -0.200 -0.699
H 1.350 1.746 -0.145
C 0.407 -0.600 2.954
C -1.170 -1.464 -1.440
C 1.553 -1.368 2.811
C 0.193 0.616 -1.643
H 2.850 -2.350 1.407
H -0.375 0.866 -2.543
C 1.958 -1.752 1.536
H -1.708 1.560 0.129
H 2.125 -1.664 3.679
H -2.478 0.879 -1.300

Rotational constants (GHz): 1.410, 0.658, 0.600

CC(=O)C(C)(C)CBr, C6H11BrO

19
C6H11BrO
C 0.089 0.308 -0.255
H -1.584 1.312 -1.181
H 0.001 2.387 0.363
C -0.578 -1.408 1.623
C -0.823 0.585 -1.443
Br -1.802 -0.998 -2.031
C -0.808 -0.095 0.930
H 0.449 -1.487 1.979
H 0.737 -1.686 -0.858
H 1.354 2.003 -0.721
H -0.739 -2.222 0.916
C 1.162 -0.717 -0.603
H -0.253 0.916 -2.307
H 1.734 -0.367 -1.462
H 1.410 1.513 0.973
H -1.270 -1.499 2.455
O -1.687 0.661 1.283
C 0.752 1.641 0.113
H 1.856 -0.849 0.226

Rotational constants (GHz): 1.956, 0.923, 0.838

CC(=O)C(C)(C)CC(C)C, C9H18O

28
C9H18O
C -0.028 1.123 -0.032
H -1.725 0.990 -2.102
H -1.017 1.482 0.260
H 1.539 -1.245 -0.371
H 1.004 -1.537 -2.027
H 1.829 -0.037 -1.620
C 0.817 0.910 1.225
C 1.112 -0.775 -1.256
O -2.251 -0.603 0.184
H -1.048 -0.401 -2.961
C -0.813 0.425 -2.287
C -1.151 -2.510 -0.689
C 0.284 -0.193 2.133
H -0.744 0.016 2.430
H 0.894 -0.270 3.033
H 1.537 2.120 2.877
H 0.440 1.919 -0.620
C -0.218 -0.081 -0.963
H 1.311 3.021 1.375
C 0.903 2.223 1.996
C -1.284 -1.033 -0.407
H -1.036 -2.685 -1.759
H -0.262 -2.912 -0.203
H -0.094 1.074 -2.788
H -2.035 -3.023 -0.324
H -0.089 2.532 2.331
H 1.832 0.640 0.918
H 0.294 -1.170 1.648

Rotational constants (GHz): 1.806, 0.944, 0.835